**Calculated isomers of C13H12N6O (gas phase, 298.15 K, ±0.9 kcal/mol)**

| isomer | enthalpy above the lowest of these (kcal/mol) |
| --- | --- |
| C#Cc1nnc2c(C(=C)C(C)C)nnnc2c1/C=N/O | 127.7 |
| C#C/C=C/c1ccc(NC(=O)n2nnc(NC)n2)cc1 | 37.9 |
| N#C[C@@H](CCc1cnncn1)c1cc(/C=N/O)ccn1 | 37.6 |
| C#C[C@@H]1CC[C@@H](NC(=O)c2cncc3nncnc23)N1 | 31.8 |
| OCC/C(=C/c1cnnnc1)c1nccc2nc[nH]c12 | 20.9 |
| O[C@@H](c1nccc2nnccc12)[C@@H]1CCc2n[nH]nc21 | 17.4 |
| c1cnc2nnc3c(c2c1)OC[C@@H]3CNc1ncc[nH]1 | 0.0 |